Bonds broken and formed, computed (isolated molecules, 298.15 K, bond dissociation enthalpies in kcal/mol, ±0.5 kcal/mol):

COCC(=O)NCC(C)(C)C + [H][H] → C + CC(C)(C)CNC(=O)CO; broken C-O in COCC(=O)NCC(C)(C)C 83.4, H-H in [H][H] 104.1; formed C-H in C 104.7, O-H in CC(C)(C)CNC(=O)CO 105.3; ΔH 187.5 - 210.0 = -22.5 kcal/mol

COCC(=O)NCC(C)=O + S → CC(=O)S + CNC(=O)COC; broken C-C in COCC(=O)NCC(C)=O 77.6, S-H in S 90.9; formed C-S in CC(=O)S 74.1, C-H in CNC(=O)COC 93.4; ΔH 168.5 - 167.5 = 1.0 kcal/mol

COCC(=O)NCC=O + C → COC + CC(=O)NCC=O; broken O-C in COCC(=O)NCC=O 82.3, C-H in C 104.7; formed O-C in COC 83.5, C-H in CC(=O)NCC=O 98.5; ΔH 187.0 - 182.0 = 5.0 kcal/mol

COCC(=O)NCCc1ccccc1 + Cl → COCC(=O)NCC(Cl)c1ccccc1 + [H][H]; broken C-H in COCC(=O)NCCc1ccccc1 88.9, Cl-H in Cl 103.0; formed C-Cl in COCC(=O)NCC(Cl)c1ccccc1 73.8, H-H in [H][H] 104.1; ΔH 191.9 - 177.9 = 14.0 kcal/mol